**Computed bond dissociation enthalpies (isolated molecules, 298.15 K, from a machine-learned potential, ±2 kJ/mol)**

CS(=O)CSC(=O)CN

| bond | radicals formed | bond dissociation enthalpy (kJ/mol) |
| --- | --- | --- |
| C-S | methyl radical ([CH3]) + NCC(=O)SC[S]=O | 229 |
| C-S | C[S]=O + [CH2]SC(=O)CN | 198 |
| C-S | [CH2]S(C)=O + NCC(=O)[S] | 314 |
| C-S | CS(=O)C[S] + NC[C]=O | 312 |
| C-C | CS(=O)CS[C]=O + [CH2]N | 320 |
| C-N | [CH2]C(=O)SCS(C)=O + amino radical ([NH2]) | 338 |
| C-H | [CH2]S(=O)CSC(=O)CN + hydrogen atom ([H]) | 428 |
| C-H | CS(=O)[CH]SC(=O)CN + hydrogen atom ([H]) | 396 |
| C-H | CS(=O)CSC(=O)[CH]N + hydrogen atom ([H]) | 326 |
| N-H | CS(=O)CSC(=O)C[NH] + hydrogen atom ([H]) | 424 |

CS(=O)CSC(=O)COC(F)(F)F

| bond | radicals formed | bond dissociation enthalpy (kJ/mol) |
| --- | --- | --- |
| C-S | methyl radical ([CH3]) + O=[S]CSC(=O)COC(F)(F)F | 230 |
| C-S | C[S]=O + [CH2]SC(=O)COC(F)(F)F | 197 |
| C-S | [CH2]S(C)=O + O=C([S])COC(F)(F)F | 320 |
| C-S | CS(=O)C[S] + O=[C]COC(F)(F)F | 317 |
| C-C | CS(=O)CS[C]=O + [CH2]OC(F)(F)F | 334 |
| C-O | [CH2]C(=O)SCS(C)=O + [O]C(F)(F)F | 372 |
| C-O | CS(=O)CSC(=O)C[O] + F[C](F)F | 429 |
| C-F | CS(=O)CSC(=O)CO[C](F)F + fluorine atom ([F]) | 536 |
| C-H | [CH2]S(=O)CSC(=O)COC(F)(F)F + hydrogen atom ([H]) | 425 |
| C-H | CS(=O)[CH]SC(=O)COC(F)(F)F + hydrogen atom ([H]) | 403 |
| C-H | CS(=O)CSC(=O)[CH]OC(F)(F)F + hydrogen atom ([H]) | 387 |

CS(=O)CSC(=O)C[Si](C)(C)C

| bond | radicals formed | bond dissociation enthalpy (kJ/mol) |
| --- | --- | --- |
| C-S | methyl radical ([CH3]) + C[Si](C)(C)CC(=O)SC[S]=O | 229 |
| C-S | C[S]=O + [CH2]SC(=O)C[Si](C)(C)C | 202 |
| C-S | [CH2]S(C)=O + C[Si](C)(C)CC(=O)[S] | 324 |
| C-S | CS(=O)C[S] + C[Si](C)(C)C[C]=O | 321 |
| C-C | CS(=O)CS[C]=O + [CH2][Si](C)(C)C | 362 |
| C-Si | [CH2]C(=O)SCS(C)=O + C[Si](C)C | 380 |
| C-Si | C[Si](C)CC(=O)SCS(C)=O + methyl radical ([CH3]) | 386 |
| C-H | [CH2]S(=O)CSC(=O)C[Si](C)(C)C + hydrogen atom ([H]) | 425 |
| C-H | CS(=O)[CH]SC(=O)C[Si](C)(C)C + hydrogen atom ([H]) | 404 |
| C-H | CS(=O)CSC(=O)[CH][Si](C)(C)C + hydrogen atom ([H]) | 402 |
| C-H | [CH2][Si](C)(C)CC(=O)SCS(C)=O + hydrogen atom ([H]) | 424 |

CS(=O)CSC(=O)Cc1ccc(N)cc1

| bond | radicals formed | bond dissociation enthalpy (kJ/mol) |
| --- | --- | --- |
| C-S | methyl radical ([CH3]) + Nc1ccc(CC(=O)SC[S]=O)cc1 | 230 |
| C-S | C[S]=O + [CH2]SC(=O)Cc1ccc(N)cc1 | 198 |
| C-S | [CH2]S(C)=O + Nc1ccc(CC(=O)[S])cc1 | 313 |
| C-S | CS(=O)C[S] + Nc1ccc(C[C]=O)cc1 | 319 |
| C-C | CS(=O)CS[C]=O + [CH2]c1ccc(N)cc1 | 297 |
| C-C | [CH2]C(=O)SCS(C)=O + Nc1cc[c]cc1 | 414 |
| C-N | CS(=O)CSC(=O)Cc1cc[c]cc1 + amino radical ([NH2]) | 438 |
| C-H | [CH2]S(=O)CSC(=O)Cc1ccc(N)cc1 + hydrogen atom ([H]) | 426 |
| C-H | CS(=O)[CH]SC(=O)Cc1ccc(N)cc1 + hydrogen atom ([H]) | 397 |
| C-H | CS(=O)CSC(=O)[CH]c1ccc(N)cc1 + hydrogen atom ([H]) | 335 |
| C-H | CS(=O)CSC(=O)Cc1[c]cc(N)cc1 + hydrogen atom ([H]) | 474 |
| C-H | CS(=O)CSC(=O)Cc1c[c]c(N)cc1 + hydrogen atom ([H]) | 474 |
| N-H | CS(=O)CSC(=O)Cc1ccc([NH])cc1 + hydrogen atom ([H]) | 382 |

CSC(=O)CC#N

| bond | radicals formed | bond dissociation enthalpy (kJ/mol) |
| --- | --- | --- |
| C-S | methyl radical ([CH3]) + N#CCC(=O)[S] | 323 |
| C-S | C[S] + N#CC[C]=O | 316 |
| C-C | CS[C]=O + [CH2]C#N | 300 |
| C-C | [CH2]C(=O)SC + [C]#N | 465 |
| C-H | [CH2]SC(=O)CC#N + hydrogen atom ([H]) | 403 |
| C-H | CSC(=O)[CH]C#N + hydrogen atom ([H]) | 373 |

CSC(=O)CC(F)F

| bond | radicals formed | bond dissociation enthalpy (kJ/mol) |
| --- | --- | --- |
| C-S | methyl radical ([CH3]) + O=C([S])CC(F)F | 329 |
| C-S | C[S] + O=[C]CC(F)F | 319 |
| C-C | CS[C]=O + [CH2]C(F)F | 349 |
| C-C | [CH2]C(=O)SC + F[CH]F | 373 |
| C-F | CSC(=O)C[CH]F + fluorine atom ([F]) | 507 |
| C-H | [CH2]SC(=O)CC(F)F + hydrogen atom ([H]) | 402 |
| C-H | CSC(=O)[CH]C(F)F + hydrogen atom ([H]) | 406 |
| C-H | CSC(=O)C[C](F)F + hydrogen atom ([H]) | 430 |